## Computed geometry and vibrations of c1ccc(CCCc2ncn[nH]2)nc1, C10H12N4 (gas phase, Å, at the energy minimum)

26
c1ccc(CCCc2ncn[nH]2)nc1 C10H12N4
H 1.2134 -1.0849 0.4128
H -2.6582 -0.1352 3.6777
C -0.2652 1.6429 2.1048
H -0.9737 1.6647 4.1276
N 2.4494 -0.6048 -2.5971
N 2.2582 1.6327 -2.2980
N 1.6101 0.9542 -1.3246
H -0.9734 0.3837 -1.4775
C 1.7262 -0.3699 -1.5129
C -2.0058 0.2228 2.8942
C -1.0737 1.2208 3.1488
N -0.3349 1.1426 0.8664
C -1.2376 0.1816 0.6182
C -0.3865 -1.6264 -0.9351
H 3.3390 0.8429 -3.9089
H 1.0622 1.4091 -0.5999
H -2.3038 -0.6657 -1.0125
C 1.0955 -1.3888 -0.6281
C 2.7461 0.6493 -3.0326
H -0.4835 -1.9898 -1.9590
H -2.8057 -1.0734 1.3749
C -1.2772 -0.3880 -0.7715
H 0.4744 2.4173 2.2601
H -0.7508 -2.4174 -0.2760
C -2.0876 -0.3014 1.6139
H 1.6431 -2.3189 -0.7655

Frequencies (harmonic, cm-1): 37, 76, 82, 106, 129, 187, 226, 330, 357, 386, 413, 447, 510, 588, 640, 655, 680, 746, 762, 779, 796, 839, 849, 883, 902, 906, 983, 984, 998, 1010, 1015, 1022, 1059, 1072, 1090, 1119, 1122, 1163, 1176, 1179, 1211, 1258, 1274, 1292, 1300, 1329, 1344, 1366, 1380, 1390, 1442, 1472, 1486, 1492, 1498, 1515, 1518, 1601, 1619, 1646, 3037, 3058, 3061, 3089, 3113, 3121, 3179, 3188, 3202, 3218, 3270, 3463
Zero-point energy: 567 kJ/mol
Entropy at 298.15 K (vibrations below 60 cm^-1 counted as 60): 445.0 J/(mol K)
Rotational constants (GHz): 1.600, 0.420, 0.363